## Bond dissociation enthalpies of CN(C)c1cnc(O)[nH]1, computed (isolated molecules, 298.15 K, ±0.5 kcal/mol)

bond	radicals formed	bond dissociation enthalpy (kcal/mol)
C-N	methyl radical ([CH3]) + C[N]c1cnc(O)[nH]1	59.3
O-H	CN(C)c1cnc([O])[nH]1 + hydrogen atom ([H])	70.1
N-H	CN(C)C1=CN=C(O)[N]1 + hydrogen atom ([H])	71.1
C-H	[CH2]N(C)c1cnc(O)[nH]1 + hydrogen atom ([H])	92.1
C-N	C[N]C + Oc1nc[c][nH]1	101.5
C-H	CN(C)c1[c]nc(O)[nH]1 + hydrogen atom ([H])	118.2
C-O	CN(C)c1cn[c][nH]1 + hydroxyl radical ([OH])	118.2